Computed reaction energies (gas phase, 298.15 K, ±3 kJ/mol)

| reaction | type | ΔH (kJ/mol) |
| --- | --- | --- |
| COc1ccc(C(=O)O)cc1 -> COc1ccccc1 (anisole) + O=C=O (carbon dioxide) | loss of carbon dioxide | -11.7 |
| COc1ccc(C(=O)O)cc1 + C (methane) -> COc1ccc(C)cc1 + O=CO (formic acid) | exchange of groups with methane | 48.9 |
| COc1ccc(C(=O)O)cc1 + CN (methylamine) -> CNC(=O)c1ccc(OC)cc1 + O (water) | condensation of the acid with methylamine | -21.1 |
| COc1ccc(C(=O)O)cc1 + CO (methanol) -> COC(=O)c1ccc(OC)cc1 + O (water) | esterification with methanol | -20.0 |
| O=CCCc1ccco1 + C#N (hydrogen cyanide) -> N#CC(O)CCc1ccco1 | addition of hydrogen cyanide to the carbonyl group | -57.6 |
| O=CCCc1ccco1 + O (water) -> OC(O)CCc1ccco1 | hydration of the carbonyl group | -32.2 |
| O=CCCc1ccco1 + O[N+](=O)[O-] (nitric acid) -> O=CCCc1ccc([N+](=O)[O-])o1 + O (water) | nitration of the aromatic ring with nitric acid | -110.2 |
| O=CCCc1ccco1 + CN (methylamine) -> CN=CCCc1ccco1 + O (water) | imine formation with methylamine | -17.0 |
| C#Cc1ccc2nc(OC(C)=O)[nH]c2c1 + C (methane) -> C#C (acetylene) + CC(=O)Oc1nc2ccc(C)cc2[nH]1 | exchange of groups with methane | 35.8 |
| C#Cc1ccc2nc(OC(C)=O)[nH]c2c1 + [H][H] (hydrogen) -> C=Cc1ccc2nc(OC(C)=O)[nH]c2c1 | hydrogenation of the C#C bond to C=C | -170.0 |
| C#Cc1ccc2nc(OC(C)=O)[nH]c2c1 + ClCl (chlorine) -> C#Cc1ccc2nc(OC(C)=O)[nH]c2c1Cl + Cl (hydrogen chloride) | chlorination of the aromatic ring | -119.5 |
| C#Cc1ccc2nc(OC(C)=O)[nH]c2c1 + ClCl (chlorine) -> C#Cc1cc2[nH]c(OC(C)=O)nc2cc1Cl + Cl (hydrogen chloride) | chlorination of the aromatic ring | -115.4 |
| ClCCOCOCc1cccs1 + O[N+](=O)[O-] (nitric acid) -> O=[N+]([O-])c1ccc(COCOCCCl)s1 + O (water) | nitration of the aromatic ring with nitric acid | -109.0 |
| ClCCOCOCc1cccs1 + O (water) -> OCCOCOCc1cccs1 + Cl (hydrogen chloride) | exchange of chlorine for hydroxyl | 20.1 |
| ClCCOCOCc1cccs1 + C (methane) -> COCOCCCl + Cc1cccs1 (2-methylthiophene) | exchange of groups with methane | 21.2 |
| ClCCOCOCc1cccs1 + ClCl (chlorine) -> ClCCOCOCc1cc(Cl)cs1 + Cl (hydrogen chloride) | chlorination of the aromatic ring | -110.6 |